## Calculated heats of reaction (gas phase, 298.15 K, from a machine-learned potential, ±0.7 kcal/mol)

reaction	type	reaction enthalpy (kcal/mol)
CS(=O)C1COC(=O)C1C(F)F + methane, C → CC1C(=O)OCC1S(C)=O + FCF	exchange of groups with methane	6.1